**Tautomers (calculated, isolated molecules, 298.15 K, ±0.6 kcal/mol)**

tautomer A	tautomer B	ΔH (A to B) (kcal/mol)	ΔG (A to B) (kcal/mol)
CCCN=C(O)c1cccc(S(C)(=O)=O)c1	CCCNC(=O)c1cccc(S(C)(=O)=O)c1	-13.6	-13.7
CCCNC(=O)C1=CC=CC(=S)C1	CCCNC(=O)c1cccc(S)c1	-24.4	-24.4
CCCN=C(O)c1cccc(S)c1	CCCNC(=O)c1cccc(S)c1	-13.4	-13.5
CCCN=C(O)C1=CC=CC(=S)C1	CCCNC(=O)c1cccc(S)c1	-36.5	-36.7